**Bond dissociation enthalpies, computed (gas phase, 298.15 K, from a machine-learned potential, ±0.4 kcal/mol)**

FC(F)C1=CCCC1:

bond	radicals formed	bond dissociation enthalpy (kcal/mol)
C-H	FC(F)C1=[C]CCC1 + [H]	114.4
C-C	F[CH]F + [C]1=CCCC1	109.4
C-F	[F] + F[CH]C1=CCCC1	106.2
C-H	FC(F)C1=CC[CH]C1 + [H]	96.8
C-H	F[C](F)C1=CCCC1 + [H]	91.6
C-H	FC(F)C1=CCC[CH]1 + [H]	86.6
C-H	FC(F)C1=C[CH]CC1 + [H]	84.1

CSPCC(F)F:

bond	radicals formed	bond dissociation enthalpy (kcal/mol)
C-F	CSPC[CH]F + [F]	119.6
C-H	CSPC[C](F)F + [H]	101.2
C-H	CSP[CH]C(F)F + [H]	97.0
C-H	[CH2]SPCC(F)F + [H]	95.9
C-C	[CH2]PSC + F[CH]F	90.5
P-H	CS[P]CC(F)F + [H]	75.6
C-P	CS[PH] + [CH2]C(F)F	67.7
P-S	C[S] + FC(F)C[PH]	67.3
C-S	[CH3] + FC(F)CP[S]	62.3